# Deprotonation enthalpies of N#CCCc1ccc(Cl)cc1, computed (isolated molecules, 298.15 K, ±0.5 kcal/mol)

ion formed	atom	deprotonation enthalpy (kcal/mol)
N#C[CH-]Cc1ccc(Cl)cc1	C	366.5